# Computed conformers of NC(=O)[C@@H]1CCCN[C@H]1C(=O)O (gas phase, atoms numbered as in the SMILES, hydrogens last, ±0.4 kJ/mol)

conformer: shape | relative energy (kJ/mol)
- 1: H13-N1-C2-O3 7°; N1-C2-C4-C5 104°; N8-C9-C10-O11 144°; C9-C10-O12-H24 -177°; C2 on C4 axial; C10 on C9 axial; hydrogen bond N1-H···N8 2.09 Å | 0.00
- 2: H13-N1-C2-O3 156°; N1-C2-C4-C5 -109°; N8-C9-C10-O11 123°; C9-C10-O12-H24 180°; C2 on C4 equatorial; C10 on C9 equatorial | 0.38
- 3: H13-N1-C2-O3 179°; N1-C2-C4-C5 -73°; N8-C9-C10-O11 26°; C9-C10-O12-H24 -7°; C2 on C4 equatorial; C10 on C9 equatorial; hydrogen bond O12-H···O3 1.83 Å | 4.73
- 4: H13-N1-C2-O3 163°; N1-C2-C4-C5 -99°; N8-C9-C10-O11 -48°; C9-C10-O12-H24 178°; C2 on C4 equatorial; C10 on C9 equatorial | 5.79
- 5: H13-N1-C2-O3 0°; N1-C2-C4-C5 -175°; N8-C9-C10-O11 156°; C9-C10-O12-H24 5°; hydrogen bond N1-H···O11 1.96 Å; hydrogen bond O12-H···N8 1.92 Å | 8.81